Calculated positions (Å) and forces (eV/Å, ±0.009), a distorted molecule. Atoms in the order of the SMILES, hydrogens last

# O=C(O)CN[C@@H](CO)C(=O)O

Energy above the relaxed shape: 2.994 eV

atom x y z Fx Fy Fz
O1 -2.240 -1.209 -0.653 0.261 3.041 7.624
C2 -2.179 -0.722 0.636 -5.880 -4.177 -6.967
O3 -3.392 -0.509 1.375 4.437 0.548 -0.420
C4 -1.025 -0.509 1.389 4.989 0.983 -1.157
N5 0.248 -0.589 0.537 -0.477 -2.967 1.847
C6 0.432 0.291 -0.542 0.231 1.869 -0.298
C7 1.246 1.573 0.043 -5.958 -2.484 2.423
O8 2.379 1.163 0.614 1.587 0.494 0.424
C9 1.237 -0.275 -1.694 1.956 -6.088 3.223
O10 1.780 -1.465 -1.605 -2.330 5.069 -0.864
O11 1.421 0.533 -2.684 -0.135 0.763 -0.647
H12 -4.024 -0.954 0.870 -1.847 -0.937 -1.435
H13 -0.785 -1.130 2.238 -0.749 -0.355 0.202
H14 -1.098 0.491 1.711 0.023 1.385 0.931
H15 0.261 -1.555 0.179 0.307 0.581 0.234
H16 -0.549 0.493 -0.947 -0.225 1.049 -0.517
H17 1.285 2.165 -0.737 1.519 3.215 -3.765
H18 0.408 2.133 0.698 1.930 -1.172 -0.493
H19 2.148 0.392 1.124 -0.105 -0.652 0.385
H20 2.004 0.047 -3.262 0.465 -0.162 -0.729

Bond to hydrogen, length, relaxed length, force on H away from its neighbour:
O3–H12 0.923 0.966 2.501
C4–H13 1.079 1.091 0.197
C4–H14 1.053 1.092 1.598
N5–H15 1.030 1.012 -0.622
C6–H16 1.080 1.097 0.594
C7–H17 0.980 1.086 4.999
C7–H18 1.202 1.095 -2.160
O8–H19 0.953 0.965 0.759
O11–H20 0.954 0.965 0.808